# Effects of one substituent, computed (gas phase, 298.15 K, ±0.02 eV)

## Bond dissociation enthalpy

| substituent | molecule | product | bond dissociation enthalpy (eV) |
| --- | --- | --- | --- |
| 4-fluorophenyl | N#CCCC(N)c1ccc(F)cc1 | N#CCC[C](N)c1ccc(F)cc1 + [H] | 3.603 |
| cyano | N#CCCC(N)C#N | N#CCC[C](N)C#N + [H] | 3.611 |
| carbamoyl | N#CCCC(N)C(N)=O | N#CCC[C](N)C(N)=O + [H] | 3.663 |
| methyl | CC(N)CCC#N | C[C](N)CCC#N + [H] | 3.976 |
| H | N#CCCCN | N#CCC[CH]N + [H] | 4.011 |
| hydroxy | N#CCCC(N)O | N#CCC[C](N)O + [H] | 4.096 |

| substituent | molecule | product | bond dissociation enthalpy (eV) |
| --- | --- | --- | --- |
| vinyl | C=CCOC(=O)C(O)Cc1ccccc1 | C=C[CH]OC(=O)C(O)Cc1ccccc1 + [H] | 3.701 |
| ethynyl | C#CCOC(=O)C(O)Cc1ccccc1 | C#C[CH]OC(=O)C(O)Cc1ccccc1 + [H] | 3.800 |
| formyl | O=CCOC(=O)C(O)Cc1ccccc1 | O=C[CH]OC(=O)C(O)Cc1ccccc1 + [H] | 3.866 |
| carboxy | O=C(O)COC(=O)C(O)Cc1ccccc1 | O=C(O)[CH]OC(=O)C(O)Cc1ccccc1 + [H] | 4.043 |
| carbamoyl | NC(=O)COC(=O)C(O)Cc1ccccc1 | NC(=O)[CH]OC(=O)C(O)Cc1ccccc1 + [H] | 4.073 |
| methoxycarbonyl | COC(=O)COC(=O)C(O)Cc1ccccc1 | COC(=O)[CH]OC(=O)C(O)Cc1ccccc1 + [H] | 4.118 |
| mercapto | O=C(OCS)C(O)Cc1ccccc1 | O=C(O[CH]S)C(O)Cc1ccccc1 + [H] | 4.179 |
| cyclopropyl | O=C(OCC1CC1)C(O)Cc1ccccc1 | O=C(O[CH]C1CC1)C(O)Cc1ccccc1 + [H] | 4.205 |
| nitro | O=C(OC[N+](=O)[O-])C(O)Cc1ccccc1 | O=C(O[CH][N+](=O)[O-])C(O)Cc1ccccc1 + [H] | 4.243 |
| dimethylamino | CN(C)COC(=O)C(O)Cc1ccccc1 | CN(C)[CH]OC(=O)C(O)Cc1ccccc1 + [H] | 4.255 |
| chloro | O=C(OCCl)C(O)Cc1ccccc1 | O=C(O[CH]Cl)C(O)Cc1ccccc1 + [H] | 4.268 |
| methyl | CCOC(=O)C(O)Cc1ccccc1 | C[CH]OC(=O)C(O)Cc1ccccc1 + [H] | 4.269 |
| tert-butyl | CC(C)(C)COC(=O)C(O)Cc1ccccc1 | CC(C)(C)[CH]OC(=O)C(O)Cc1ccccc1 + [H] | 4.281 |
| acetamido | CC(=O)NCOC(=O)C(O)Cc1ccccc1 | CC(=O)N[CH]OC(=O)C(O)Cc1ccccc1 + [H] | 4.288 |
| hydroxy | O=C(OCO)C(O)Cc1ccccc1 | O=C(O[CH]O)C(O)Cc1ccccc1 + [H] | 4.293 |
| isopropyl | CC(C)COC(=O)C(O)Cc1ccccc1 | CC(C)[CH]OC(=O)C(O)Cc1ccccc1 + [H] | 4.297 |
| H | COC(=O)C(O)Cc1ccccc1 | [CH2]OC(=O)C(O)Cc1ccccc1 + [H] | 4.340 |
| methylsulfonyl | CS(=O)(=O)COC(=O)C(O)Cc1ccccc1 | CS(=O)(=O)[CH]OC(=O)C(O)Cc1ccccc1 + [H] | 4.343 |
| trifluoromethyl | O=C(OCC(F)(F)F)C(O)Cc1ccccc1 | O=C(O[CH]C(F)(F)F)C(O)Cc1ccccc1 + [H] | 4.361 |
| acetoxy | CC(=O)OCOC(=O)C(O)Cc1ccccc1 | CC(=O)O[CH]OC(=O)C(O)Cc1ccccc1 + [H] | 4.366 |

## Proton affinity

| substituent | molecule | product | proton affinity (eV) |
| --- | --- | --- | --- |
| trifluoromethyl | Cc1cnc(C(F)(F)F)cn1 | Cc1cnc(C(F)(F)F)c[nH+]1 | 8.883 |
| methylsulfonyl | Cc1cnc(S(C)(=O)=O)cn1 | Cc1cnc(S(C)(=O)=O)c[nH+]1 | 9.001 |
| carboxy | Cc1cnc(C(=O)O)cn1 | Cc1cnc(C(=O)O)c[nH+]1 | 9.034 |
| methylthio | CSc1cnc(C)cn1 | CSc1c[nH+]c(C)cn1 | 9.461 |
| cyclopropyl | Cc1cnc(C2CC2)cn1 | Cc1cnc(C2CC2)c[nH+]1 | 9.552 |
| benzyl | Cc1cnc(Cc2ccccc2)cn1 | Cc1cnc(Cc2ccccc2)c[nH+]1 | 9.589 |
| aminomethyl | Cc1cnc(CN)cn1 | Cc1cnc(CN)c[nH+]1 | 9.597 |
| dimethylamino | Cc1cnc(N(C)C)cn1 | Cc1cnc(N(C)C)c[nH+]1 | 9.823 |